Calculated positions (Å), molecules relaxed and distorted. Atoms in the order of the SMILES, hydrogens last

# C#CCC[C@@H](OC)C(=O)O

4.825 eV higher:
atom x y z
C1 -2.330 1.839 -1.491
C2 -0.998 2.012 -1.387
C3 0.301 1.935 -1.181
C4 0.728 1.236 0.381
C5 0.004 -0.211 0.442
O6 0.714 -0.789 -0.479
C7 0.144 -2.203 -0.819
C8 0.198 -0.848 1.882
O9 -0.634 -0.557 2.701
O10 1.394 -1.507 1.935
H11 -3.197 2.078 -1.913
H12 0.945 1.175 -1.782
H13 0.783 2.773 -1.099
H14 1.675 1.228 0.530
H15 0.182 1.894 1.202
H16 -0.945 -0.237 0.271
H17 0.308 -2.883 0.118
H18 -0.959 -1.993 -0.981
H19 0.696 -2.705 -1.565
H20 1.159 -1.704 2.858

Relaxed:
atom x y z
C1 -2.227 1.959 -1.609
C2 -1.052 1.913 -1.345
C3 0.363 1.829 -0.987
C4 0.579 1.187 0.384
C5 0.046 -0.238 0.431
O6 0.727 -0.987 -0.538
C7 0.127 -2.246 -0.772
C8 0.215 -0.767 1.847
O9 -0.561 -0.542 2.737
O10 1.348 -1.472 2.018
H11 -3.259 2.012 -1.851
H12 0.890 1.250 -1.744
H13 0.792 2.831 -0.986
H14 1.648 1.166 0.603
H15 0.080 1.771 1.157
H16 -1.031 -0.230 0.234
H17 0.167 -2.877 0.120
H18 -0.913 -2.126 -1.083
H19 0.690 -2.722 -1.568
H20 1.368 -1.718 2.951

# C/C=C\C(=O)OCCCO

Relaxed:
atom x y z
C1 -1.756 -1.174 2.287
C2 -0.369 -0.855 2.736
C3 0.592 -0.131 2.146
C4 0.577 0.578 0.851
O5 1.525 1.245 0.488
O6 -0.537 0.420 0.129
C7 -0.604 1.117 -1.135
C8 -0.196 0.215 -2.280
C9 1.259 -0.227 -2.232
O10 2.156 0.862 -2.272
H11 -2.029 -0.674 1.367
H12 -2.461 -0.900 3.073
H13 -1.852 -2.252 2.147
H14 -0.097 -1.278 3.698
H15 1.539 -0.015 2.650
H16 0.019 2.006 -1.085
H17 -1.646 1.412 -1.228
H18 -0.843 -0.666 -2.296
H19 -0.364 0.769 -3.206
H20 1.437 -0.847 -1.348
H21 1.473 -0.843 -3.105
H22 2.173 1.238 -1.383

0.181 eV higher:
atom x y z
C1 -1.756 -1.174 2.287
C2 -0.369 -0.855 2.736
C3 0.592 -0.131 2.146
C4 0.577 0.578 0.851
O5 1.525 1.245 0.488
O6 -0.537 0.420 0.129
C7 -0.604 1.117 -1.135
C8 -0.196 0.215 -2.280
C9 1.259 -0.227 -2.232
O10 2.156 0.862 -2.272
H11 -2.029 -0.674 1.367
H12 -2.461 -0.900 3.073
H13 -1.852 -2.252 2.147
H14 -0.097 -1.278 3.698
H15 1.539 -0.015 2.650
H16 0.019 2.006 -1.085
H17 -1.646 1.412 -1.228
H18 -0.843 -0.666 -2.296
H19 -0.364 0.769 -3.206
H20 1.437 -0.847 -1.348
H21 1.473 -0.843 -3.105
H22 2.175 1.275 -1.296

# CS[C@@H](C#N)C[N+](=O)[O-]

4.093 eV higher:
atom x y z
C1 -1.328 -1.532 0.605
S2 -0.701 -0.110 1.516
C3 0.799 0.256 0.565
C4 1.683 -0.907 0.505
N5 2.342 -1.853 0.414
C6 0.521 0.735 -0.857
N7 -0.025 1.960 -0.610
O8 -1.346 1.961 -1.482
O9 0.067 2.876 -0.109
H10 -1.664 -1.255 -0.391
H11 -2.184 -1.886 1.173
H12 -0.581 -2.321 0.558
H13 1.293 1.054 1.117
H14 -0.015 -0.001 -1.445
H15 1.445 1.021 -1.356

Relaxed:
atom x y z
C1 -1.328 -1.532 0.605
S2 -0.701 -0.110 1.516
C3 0.799 0.256 0.565
C4 1.683 -0.907 0.505
N5 2.342 -1.853 0.414
C6 0.521 0.735 -0.857
N7 -0.330 1.961 -0.811
O8 -1.346 1.961 -1.482
O9 0.067 2.876 -0.109
H10 -1.664 -1.255 -0.391
H11 -2.184 -1.886 1.173
H12 -0.581 -2.321 0.558
H13 1.293 1.054 1.117
H14 -0.015 -0.001 -1.445
H15 1.445 1.021 -1.356

# COC(=O)/C=C/N(C)CCF

0.943 eV higher:
atom x y z
C1 -0.394 -3.220 -3.236
O2 -0.761 -2.435 -2.057
C3 0.187 -1.623 -1.490
O4 1.258 -1.560 -2.061
C5 -0.377 -0.967 -0.369
C6 0.435 -0.118 0.261
N7 0.122 0.585 1.373
C8 -1.154 0.530 1.983
C9 1.029 1.664 1.753
C10 0.698 3.009 1.121
F11 -0.584 3.480 1.480
H12 -0.104 -2.447 -4.092
H13 -1.320 -3.710 -3.526
H14 0.473 -3.806 -3.065
H15 -1.449 -1.088 -0.083
H16 1.438 0.084 -0.121
H17 -1.859 0.941 1.351
H18 -1.481 -0.523 2.194
H19 -1.165 1.063 2.849
H20 2.082 1.497 1.554
H21 0.973 1.922 2.897
H22 1.458 3.790 1.419
H23 0.629 2.955 0.054

Relaxed:
atom x y z
C1 -0.392 -3.164 -3.235
O2 -0.822 -2.441 -2.082
C3 0.121 -1.632 -1.549
O4 1.235 -1.537 -2.017
C5 -0.395 -0.927 -0.384
C6 0.434 -0.077 0.263
N7 0.163 0.618 1.393
C8 -1.161 0.532 1.973
C9 1.022 1.719 1.764
C10 0.680 3.022 1.080
F11 -0.575 3.448 1.492
H12 -0.122 -2.481 -4.036
H13 -1.237 -3.779 -3.526
H14 0.469 -3.785 -2.998
H15 -1.413 -1.110 -0.084
H16 1.432 0.057 -0.139
H17 -1.919 0.975 1.323
H18 -1.413 -0.513 2.145
H19 -1.168 1.062 2.921
H20 2.051 1.459 1.510
H21 0.970 1.858 2.845
H22 1.398 3.798 1.342
H23 0.646 2.898 -0.003

# CC(C)(C)C=C=C[Si](C)(C)C

6.986 eV higher:
atom x y z
C1 -0.289 -1.395 -2.088
C2 -1.585 -0.733 -1.587
C3 -2.565 -0.487 -2.772
C4 -2.203 -1.845 -0.796
C5 -1.642 0.429 -0.564
C6 -0.431 1.137 -0.371
C7 0.610 1.601 -0.036
Si8 1.618 0.995 1.426
C9 0.795 -0.558 2.188
C10 1.534 2.505 2.781
C11 3.356 0.664 1.111
H12 0.270 -0.419 -2.775
H13 0.367 -1.544 -1.279
H14 -0.158 -2.192 -2.667
H15 -3.510 -0.132 -2.364
H16 -2.676 -1.362 -3.209
H17 -2.124 0.352 -3.330
H18 -1.747 -2.246 0.051
H19 -2.395 -2.803 -1.481
H20 -3.237 -1.743 -0.530
H21 -2.518 0.662 -0.495
H22 0.892 2.354 -0.587
H23 1.224 -0.893 3.168
H24 0.833 -1.322 1.515
H25 -0.296 -0.433 2.416
H26 0.528 2.505 3.075
H27 2.195 2.054 3.632
H28 2.072 3.114 2.550
H29 3.405 -0.167 0.295
H30 3.859 0.252 1.946
H31 3.811 1.570 0.791

Relaxed:
atom x y z
C1 -0.254 -1.209 -2.093
C2 -1.634 -0.813 -1.586
C3 -2.540 -0.472 -2.771
C4 -2.245 -1.974 -0.799
C5 -1.561 0.392 -0.670
C6 -0.466 1.031 -0.344
C7 0.645 1.606 0.042
Si8 1.577 0.990 1.539
C9 0.749 -0.560 2.160
C10 1.562 2.309 2.862
C11 3.341 0.632 1.041
H12 0.204 -0.396 -2.657
H13 0.411 -1.460 -1.267
H14 -0.333 -2.079 -2.746
H15 -3.531 -0.171 -2.427
H16 -2.657 -1.339 -3.424
H17 -2.120 0.347 -3.354
H18 -1.617 -2.239 0.051
H19 -2.352 -2.853 -1.438
H20 -3.234 -1.709 -0.421
H21 -2.505 0.741 -0.259
H22 1.016 2.449 -0.536
H23 1.254 -0.932 3.054
H24 0.774 -1.348 1.407
H25 -0.296 -0.374 2.412
H26 0.543 2.533 3.179
H27 2.127 1.989 3.738
H28 2.009 3.235 2.497
H29 3.380 -0.124 0.256
H30 3.921 0.268 1.891
H31 3.833 1.530 0.663

# NC/C(CC(F)(F)F)=N\O

Relaxed:
atom x y z
N1 1.406 1.404 0.463
C2 0.041 1.390 -0.051
C3 -0.334 0.047 -0.626
C4 0.471 -1.183 -0.336
C5 0.157 -1.778 1.013
F6 -1.100 -2.215 1.094
F7 0.323 -0.887 2.010
F8 0.959 -2.814 1.278
N9 -1.346 -0.131 -1.387
O10 -2.041 1.071 -1.585
H11 1.439 1.042 1.406
H12 1.747 2.353 0.500
H13 -0.721 1.669 0.684
H14 -0.040 2.118 -0.858
H15 1.533 -0.944 -0.348
H16 0.252 -1.945 -1.080
H17 -2.745 0.802 -2.177

7.692 eV higher:
atom x y z
N1 1.246 1.246 0.465
C2 -0.073 1.399 -0.028
C3 -0.338 -0.002 -0.649
C4 0.591 -1.277 -0.394
C5 0.060 -1.648 0.976
F6 -1.083 -2.210 1.004
F7 0.228 -0.910 2.123
F8 0.949 -2.653 1.370
N9 -1.400 -0.211 -1.525
O10 -2.016 1.213 -1.450
H11 1.551 1.109 1.390
H12 1.873 2.512 0.455
H13 -0.688 1.751 0.563
H14 -0.108 1.960 -0.722
H15 1.363 -1.015 -0.167
H16 0.402 -1.979 -1.202
H17 -2.821 0.912 -2.144